## Geometry and vibrations of NC(=O)CC(=C=O)C1CC1, C7H9NO2 (computed, isolated molecules, Å, at the energy minimum)

19
C7H9NO2
H 0.576 1.768 0.855
H -1.694 -0.921 1.796
N 1.442 1.806 0.352
C -0.763 0.180 -0.585
C 0.242 0.806 -1.517
H 2.281 2.084 0.825
O -2.846 1.385 0.028
C -1.875 0.817 -0.274
O 2.617 1.115 -1.452
H 0.502 0.107 -2.311
C -1.167 -1.659 1.209
C -0.579 -1.216 -0.100
H -1.578 -2.655 1.261
H 0.920 -2.405 1.030
H 0.788 -0.668 1.563
C 0.321 -1.509 1.074
H -0.173 1.695 -1.995
C 1.556 1.229 -0.872
H -0.568 -1.959 -0.889

Frequencies (harmonic, cm-1): 38, 45, 71, 122, 125, 219, 245, 264, 380, 424, 462, 512, 533, 568, 653, 664, 761, 798, 841, 871, 904, 937, 960, 1055, 1080, 1087, 1091, 1135, 1182, 1199, 1217, 1247, 1319, 1367, 1394, 1424, 1464, 1475, 1514, 1615, 1772, 2173, 3055, 3112, 3142, 3147, 3157, 3236, 3251, 3605, 3744
Zero-point energy: 399 kJ/mol
Entropy at 298.15 K (vibrations below 60 cm^-1 counted as 60): 426.7 J/(mol K)
Rotational constants (GHz): 1.762, 0.999, 0.767